Geometry, calculated (isolated molecules, Å, at the energy minimum)

27
C12H8F3NO3
C -0.36 0.55 -0.97
H -0.74 -1.38 -2.90
F -2.16 3.96 3.36
H 0.70 -0.50 0.39
C 1.27 -2.74 -0.52
O -0.73 3.76 0.71
C 1.49 -3.98 -1.10
O 0.00 3.72 2.88
C -0.38 1.68 -0.01
C 0.12 -3.35 -2.96
H -0.34 -3.59 -3.91
C -0.21 3.04 1.73
N 0.27 -0.57 -0.51
H 0.43 1.00 2.02
H -1.22 3.32 -1.26
F -1.07 2.37 4.29
C -0.97 3.61 3.83
O -0.88 0.66 -2.07
H 2.12 -4.70 -0.59
C 0.03 1.76 1.37
C 0.46 -1.80 -1.17
C 0.92 -4.30 -2.33
H 1.09 -5.26 -2.78
F -0.64 4.41 4.82
H 1.72 -2.49 0.43
C -0.82 2.92 -0.34
C -0.12 -2.11 -2.40

Structure: O=C(Nc1ccccc1)c1coc(OC(F)(F)F)c1

22
C8H11NO2
H 2.63 0.19 1.56
H -1.49 -1.94 -2.02
H 2.53 0.30 -0.66
H 0.91 2.14 -0.34
H -0.27 -2.53 -0.12
H -1.46 1.40 0.35
H 1.29 0.28 -1.93
C -3.52 -1.32 0.56
C -0.11 -1.56 -0.56
C -1.22 -0.56 -0.49
H -1.10 1.38 -1.38
C 1.47 0.15 -0.86
C 2.01 1.05 1.83
H -4.44 -1.63 0.99
C -0.87 0.92 -0.42
N -0.82 -1.21 -1.78
O 1.21 -1.20 -0.47
C -2.46 -0.97 0.10
H 1.92 1.10 2.91
C 0.60 1.12 -0.07
O 0.70 0.93 1.32
H 2.49 1.97 1.47

Structure: C#C[C@@]12C[C@@H](OC)CO[C@@H]1N2

22
C8H11NO2
O 0.50 -2.09 -0.74
C -1.74 1.97 -1.71
C -0.57 0.05 -1.00
H -1.09 0.62 1.00
N 0.20 -1.62 1.62
H 0.69 -1.90 2.46
H 2.04 -2.15 0.57
H -2.69 2.26 -2.15
H -1.58 2.56 -0.80
C 0.81 -0.37 1.06
H 3.51 1.19 3.07
C 2.74 0.74 2.49
H 0.22 0.31 -1.72
H 0.25 1.56 0.32
H -1.50 -1.76 -0.29
H -0.94 2.20 -2.42
O -1.80 0.59 -1.44
C 1.06 -1.71 0.46
C -0.19 0.56 0.39
C 1.86 0.24 1.83
H -1.03 -1.79 -2.00
C -0.74 -1.45 -1.01

Structure: C#C[C@@]12C[C@H](OC)CO[C@@H]1N2

34
C16H16O2
C 2.17 5.03 1.14
H -1.20 -3.43 0.04
C -1.58 -1.22 1.42
C -0.87 -1.29 0.22
C -1.01 1.12 1.67
H -0.64 -4.87 -1.76
H 0.47 -4.25 -2.99
C -1.65 -0.02 2.14
H -2.21 0.02 3.06
H -1.61 -5.04 -4.04
H 3.33 2.71 3.32
H 1.78 1.28 2.02
C 2.76 3.14 2.50
O -2.88 -3.96 -2.91
H -0.10 -1.89 -2.36
H 3.59 5.11 2.75
C -0.48 -4.06 -2.48
C -0.29 1.04 0.48
O 0.32 2.15 -0.06
C 1.89 2.33 1.78
H 0.72 4.63 -0.41
H 2.28 6.07 0.88
C -0.22 -0.14 -0.24
H -2.85 -3.19 -2.34
C -1.60 -4.08 -3.51
C -0.84 -2.56 -0.51
H -2.08 -2.10 1.80
C 2.91 4.49 2.19
C 1.16 2.89 0.74
C -0.43 -2.74 -1.77
C 1.30 4.23 0.41
H -1.05 2.05 2.21
H -1.44 -3.29 -4.25
H 0.37 -0.15 -1.15

Structure: OCC/C=C/c1cccc(Oc2ccccc2)c1

32
C13H17NO
H -3.98 -1.98 1.85
C 2.01 3.84 -2.87
C 1.70 2.60 -3.42
H 2.39 4.63 -3.50
H 0.38 -1.29 3.23
O -0.63 -1.38 -0.01
H -3.26 -1.67 0.26
C 0.49 0.73 -0.35
C 1.01 1.77 -1.25
H -0.25 -0.61 -1.82
H -2.55 -3.86 2.26
C -0.11 -0.39 -0.77
C 1.33 3.02 -0.71
C -0.80 -1.15 1.40
N -1.90 -1.92 1.89
H 2.06 5.01 -1.07
C 1.22 1.57 -2.62
H 2.46 -2.08 2.23
H -1.77 -3.66 0.67
H 1.19 3.19 0.35
H -0.80 -3.68 2.15
C 0.46 -1.45 2.16
H 0.62 0.91 0.71
H 1.86 2.42 -4.48
C 1.82 4.05 -1.51
H -1.06 -0.10 1.53
C -3.17 -1.47 1.34
C -1.74 -3.36 1.73
H 1.68 -2.06 0.56
H -3.28 -0.40 1.50
C 1.59 -1.89 1.62
H 1.02 0.61 -3.06

Structure: C=C[C@@H](O/C=C/c1ccccc1)N(C)C